Reaction enthalpies from bond strengths, calculated (gas phase, 298.15 K, bond dissociation enthalpies in kJ/mol, machine-learned potential, ±2 kJ/mol)

NC(F)C(=O)NCO + hydrogen, [H][H] -> O=CNCO + NCF
Broken: C-C in NC(F)C(=O)NCO 363, H-H in hydrogen, [H][H] 435
Formed: C-H in O=CNCO 398, C-H in NCF 417
ΔH = 798 - 815 = -17 kJ/mol

NC(O)C(=O)NCBr + chlorine, ClCl -> NC(O)(Cl)C(=O)NCBr + hydrogen chloride, Cl
Broken: C-H in NC(O)C(=O)NCBr 350, Cl-Cl in chlorine, ClCl 242
Formed: C-Cl in NC(O)(Cl)C(=O)NCBr 292, H-Cl in hydrogen chloride, Cl 431
ΔH = 592 - 723 = -131 kJ/mol

NC(O)C(=O)NCC=O + methane, C -> CC(=O)C(N)O + NCC=O
Broken: C-N in NC(O)C(=O)NCC=O 433, C-H in methane, C 438
Formed: C-C in CC(=O)C(N)O 372, N-H in NCC=O 422
ΔH = 871 - 794 = 77 kJ/mol